## Electron affinities of radicals, calculated (isolated molecules, 298.15 K, ±0.02 eV)

radical	anion	electron affinity (eV)
[CH2]C(=O)c1cc(B(O)O)no1	[CH2-]C(=O)c1cc(B(O)O)no1	2.500
CC(=O)c1cc(B([O])O)no1	CC(=O)c1cc(B([O-])O)no1	3.829